**Proton affinities (computed, gas phase, 298.15 K, machine-learned potential, ±2 kJ/mol)**

**C=CC=Cc1ccc(O)c([N+](=O)[O-])n1**

ion formed,atom,proton affinity (kJ/mol)
C=CC=Cc1ccc(O)c([N+](=O)[O-])[nH+]1,N,901.5

**C=CCC(N)=NO**

ion formed,atom,proton affinity (kJ/mol)
C=CCC(N)=[NH+]O,N,928.8
C=CCC(N)=N[OH2+],O,790.6

**C=CCC(C#N)(OC)OC**

ion formed,atom,proton affinity (kJ/mol)
C=CCC(C#[NH+])(OC)OC,N,801.3
C=CCC(C#N)(OC)[OH+]C,O,795.4

**COCC(=O)NCNC(C)=O**

ion formed,atom,proton affinity (kJ/mol)
COCC(=[OH+])NCNC(C)=O,O,947.7
COCC(=O)NCNC(C)=[OH+],O,904.9